Geometry (computed, gas phase, Å, at the energy minimum)

COc1cccc(/C=C\C[N+](=O)[O-])c1, C10H11NO3:

25
COc1cccc(/C=C\C[N+](=O)[O-])c1 C10H11NO3
C -0.51 0.04 -0.40
O -2.78 0.80 -0.03
O 1.96 -2.49 2.89
H -0.30 2.60 -3.28
C 0.74 1.07 -2.19
H 2.69 -0.21 2.28
H -2.77 -1.16 0.64
C 2.36 -1.02 0.34
H -3.89 -0.03 1.42
C -2.89 -0.15 1.02
H -2.15 0.03 1.80
H -2.38 2.40 -1.94
C 1.85 -0.69 -0.86
H 3.23 -1.66 0.37
C -1.60 0.85 -0.69
H 2.38 -1.05 -1.73
H 1.11 0.25 1.56
N 1.22 -1.66 2.41
O -0.00 -1.68 2.48
C -0.35 1.88 -2.47
H 1.64 1.15 -2.78
C 0.67 0.16 -1.14
C 1.86 -0.53 1.66
C -1.52 1.78 -1.73
H -0.58 -0.70 0.38

Rotational constants (GHz): 1.049, 0.478, 0.340

CS(=O)(=O)C/C=C\c1cccc(Br)c1, C10H11BrO2S:

25
CS(=O)(=O)C/C=C\c1cccc(Br)c1 C10H11BrO2S
C -0.89 1.68 -0.51
H -2.52 -1.14 -0.07
H -1.17 2.70 -0.71
C -1.81 0.88 0.04
H -0.52 -2.94 1.67
H -2.78 1.30 0.29
H 0.32 2.33 -2.80
C 0.48 1.30 -0.92
O -2.89 -0.52 2.60
C 2.58 0.19 -0.55
H 4.03 0.30 -2.12
C 2.22 1.37 -2.60
H 2.57 1.70 -3.57
C -1.45 -2.64 2.15
C 3.05 0.59 -1.80
C -1.66 -0.58 0.30
O -0.41 -0.31 2.59
Br 3.69 -0.85 0.56
C 0.95 1.73 -2.17
H 0.99 0.25 0.89
C 1.31 0.54 -0.10
H -1.41 -2.88 3.21
H -0.74 -0.99 -0.13
S -1.61 -0.89 2.06
H -2.32 -3.11 1.69

Rotational constants (GHz): 0.652, 0.284, 0.209

CS(=O)(=O)C/C=C/c1cccc(C(=O)O)c1, C11H12O4S:

28
CS(=O)(=O)C/C=C/c1cccc(C(=O)O)c1 C11H12O4S
H -1.57 -3.11 1.82
C 3.06 -2.92 1.37
C -0.92 1.64 0.17
H 4.03 -4.43 1.88
C 0.17 0.87 0.14
C -0.84 -1.26 1.04
H -1.85 1.29 0.61
H 2.43 -0.53 0.49
O 3.09 -4.17 1.87
C -0.95 3.01 -0.40
O -3.34 2.55 -1.35
H 0.69 -4.12 2.03
C 1.54 -1.08 0.78
O -2.07 4.51 -2.22
O 4.06 -2.34 1.03
H -2.09 2.17 -3.85
H -1.34 3.75 0.31
H 0.02 3.35 -0.76
C -0.69 -2.54 1.53
C -1.39 2.13 -3.02
H -1.30 1.11 -2.64
H 1.08 1.27 -0.28
C 0.57 -3.11 1.66
H -1.83 -0.84 0.93
C 0.28 -0.50 0.66
S -2.10 3.15 -1.76
H -0.43 2.54 -3.31
C 1.69 -2.37 1.27

Rotational constants (GHz): 1.389, 0.159, 0.150

CS(=O)(=O)C/C=C\c1cccc(C(=O)O)c1, C11H12O4S:

28
CS(=O)(=O)C/C=C\c1cccc(C(=O)O)c1 C11H12O4S
H -2.74 -0.74 0.60
C -1.82 -0.50 0.07
C 0.61 -0.67 0.69
C -1.86 -0.50 -1.26
C -0.07 1.96 3.97
C -0.86 0.69 2.02
C 1.48 0.55 2.59
H 2.66 -0.73 1.33
H 1.83 -0.31 -3.61
O -1.16 2.41 4.24
H 1.45 -1.62 -4.76
C -0.67 -0.16 0.93
H -2.79 -0.78 -1.75
C 1.68 -0.32 1.52
C 0.21 1.05 2.84
H 0.73 2.84 5.40
H 0.77 -1.37 -0.12
H 2.30 0.83 3.23
C 1.04 -0.79 -4.18
H 0.54 -0.09 -4.84
S -0.13 -1.51 -3.08
O 1.03 2.25 4.70
H -1.84 1.08 2.24
C -0.75 -0.10 -2.17
H 0.10 0.34 -1.63
H -1.10 0.60 -2.93
O 0.58 -2.36 -2.17
O -1.22 -2.04 -3.85

Rotational constants (GHz): 1.374, 0.193, 0.179